# Vibrations, computed (isolated molecules, harmonic)

## COCNC(=O)[C@@H](C=O)C[N+](=O)[O-], C6H10N2O5

Frequencies (harmonic, cm-1): 24, 28, 54, 67, 84, 98, 130, 168, 194, 215, 226, 280, 311, 358, 398, 480, 568, 590, 601, 635, 698, 753, 761, 856, 884, 945, 950, 1014, 1049, 1087, 1121, 1140, 1175, 1183, 1213, 1232, 1246, 1278, 1345, 1367, 1368, 1412, 1423, 1430, 1479, 1481, 1498, 1501, 1512, 1565, 1613, 1745, 1780, 2998, 3018, 3063, 3066, 3082, 3104, 3142, 3156, 3170, 3602
Zero-point energy: 466.7 kJ/mol
Entropy at 298.15 K (vibrations below 60 cm^-1 counted as 60): 498.4 J/(mol K)
Rotational constants (GHz): 0.987, 0.618, 0.454

## CN(C(=O)Nc1c[nH]cn1)c1nsnc1NC1CCCCCC1, C14H21N7OS

Frequencies (harmonic, cm-1): 16, 25, 38, 43, 57, 66, 81, 95, 108, 117, 142, 142, 164, 195, 233, 246, 268, 282, 313, 331, 334, 370, 383, 385, 414, 435, 442, 460, 507, 519, 521, 541, 577, 622, 652, 666, 700, 738, 746, 751, 761, 768, 771, 792, 818, 830, 850, 858, 884, 887, 929, 942, 948, 977, 998, 1015, 1032, 1045, 1053, 1082, 1084, 1098, 1130, 1150, 1151, 1156, 1168, 1185, 1208, 1217, 1235, 1242, 1262, 1275, 1284, 1314, 1322, 1330, 1342, 1355, 1359, 1370, 1383, 1391, 1395, 1400, 1406, 1417, 1441, 1480, 1490, 1491, 1492, 1494, 1498, 1502, 1511, 1512, 1516, 1525, 1553, 1572, 1588, 1635, 1744, 3011, 3015, 3022, 3023, 3029, 3034, 3051, 3054, 3059, 3070, 3074, 3076, 3081, 3083, 3131, 3182, 3270, 3324, 3593, 3622, 3684
Zero-point energy: 957.8 kJ/mol
Entropy at 298.15 K (vibrations below 60 cm^-1 counted as 60): 649.7 J/(mol K)
Rotational constants (GHz): 0.250, 0.208, 0.137

## NCCC[C@@H](Br)c1ccc(F)cc1, C10H13BrFN

Frequencies (harmonic, cm-1): 30, 44, 67, 70, 126, 167, 183, 211, 256, 275, 317, 368, 402, 421, 428, 506, 532, 569, 599, 654, 731, 767, 796, 828, 846, 852, 870, 883, 956, 970, 977, 996, 1034, 1038, 1100, 1113, 1131, 1153, 1177, 1198, 1224, 1262, 1266, 1294, 1316, 1322, 1331, 1356, 1396, 1402, 1432, 1453, 1470, 1489, 1534, 1552, 1644, 1658, 1659, 2999, 3030, 3043, 3068, 3082, 3095, 3130, 3184, 3188, 3216, 3218, 3497, 3583
Zero-point energy: 562.5 kJ/mol
Entropy at 298.15 K (vibrations below 60 cm^-1 counted as 60): 485.3 J/(mol K)
Rotational constants (GHz): 0.925, 0.313, 0.262

## CC(C)(C)c1ccccc1NC(=O)c1ncccn1, C15H17N3O

Frequencies (harmonic, cm-1): 14, 38, 55, 72, 101, 109, 148, 171, 177, 200, 230, 276, 281, 330, 339, 344, 376, 395, 402, 413, 439, 471, 498, 507, 550, 573, 606, 639, 688, 695, 719, 740, 765, 772, 817, 836, 848, 870, 894, 915, 943, 957, 971, 974, 1004, 1004, 1012, 1013, 1044, 1061, 1077, 1088, 1110, 1118, 1153, 1180, 1187, 1217, 1232, 1239, 1267, 1287, 1299, 1313, 1325, 1339, 1404, 1415, 1439, 1448, 1470, 1485, 1488, 1493, 1498, 1499, 1519, 1524, 1532, 1581, 1608, 1622, 1631, 1653, 1770, 3033, 3035, 3039, 3104, 3105, 3113, 3117, 3129, 3134, 3180, 3184, 3186, 3203, 3223, 3229, 3252, 3622
Zero-point energy: 781.7 kJ/mol
Entropy at 298.15 K (vibrations below 60 cm^-1 counted as 60): 550.7 J/(mol K)
Rotational constants (GHz): 0.687, 0.247, 0.189

## C[C@@H](O)CC(=O)CCc1ccccc1, C12H16O2

Frequencies (harmonic, cm-1): 24, 40, 48, 75, 105, 132, 172, 212, 239, 300, 338, 347, 359, 412, 444, 459, 501, 546, 566, 586, 626, 628, 714, 766, 779, 829, 852, 863, 890, 925, 955, 964, 982, 990, 1007, 1012, 1019, 1050, 1078, 1089, 1104, 1125, 1173, 1184, 1197, 1200, 1203, 1235, 1252, 1308, 1324, 1339, 1355, 1367, 1380, 1395, 1411, 1432, 1461, 1484, 1488, 1493, 1498, 1508, 1533, 1632, 1653, 1752, 3000, 3020, 3042, 3053, 3056, 3067, 3105, 3117, 3121, 3134, 3166, 3174, 3187, 3196, 3208, 3780
Zero-point energy: 674.9 kJ/mol
Entropy at 298.15 K (vibrations below 60 cm^-1 counted as 60): 489.4 J/(mol K)
Rotational constants (GHz): 0.949, 0.512, 0.396